**Bond dissociation enthalpies of C=C(C1CCC1)C1CC1 (computed, isolated molecules, 298.15 K, ±0.5 kcal/mol)**

bond: radicals formed | bond dissociation enthalpy (kcal/mol)
C-H: C=C([C]1CCC1)C1CC1 + hydrogen atom, [H] | 85.5
C-H: C=C([C]1CC1)C1CCC1 + hydrogen atom, [H] | 96.2
C-C: C=[C]C1CC1 + [CH]1CCC1 | 98.6
C-H: C=C(C1C[CH]C1)C1CC1 + hydrogen atom, [H] | 100.5
C-H: C=C(C1[CH]CC1)C1CC1 + hydrogen atom, [H] | 100.6
C-C: C=[C]C1CCC1 + [CH]1CC1 | 107.2
C-H: C=C(C1[CH]C1)C1CCC1 + hydrogen atom, [H] | 108.6
C-H: [CH]=C(C1CCC1)C1CC1 + hydrogen atom, [H] | 111.8